## Bond dissociation enthalpy by substituent, calculated (isolated molecules, 298.15 K, ±0.03 eV)

{"substituent": "ethyl", "molecule": "CCCN(C)C(=O)CCc1ccccc1", "product": "CCCN(C)[C]=O + [CH2]Cc1ccccc1", "bond_dissociation_enthalpy_ev": 3.767}
{"substituent": "dimethylamino", "molecule": "CN(C)CN(C)C(=O)CCc1ccccc1", "product": "CN(C)CN(C)[C]=O + [CH2]Cc1ccccc1", "bond_dissociation_enthalpy_ev": 3.769}
{"substituent": "methoxy", "molecule": "COCN(C)C(=O)CCc1ccccc1", "product": "COCN(C)[C]=O + [CH2]Cc1ccccc1", "bond_dissociation_enthalpy_ev": 3.772}
{"substituent": "tert-butyl", "molecule": "CN(CC(C)(C)C)C(=O)CCc1ccccc1", "product": "CN([C]=O)CC(C)(C)C + [CH2]Cc1ccccc1", "bond_dissociation_enthalpy_ev": 3.777}
{"substituent": "cyclopropyl", "molecule": "CN(CC1CC1)C(=O)CCc1ccccc1", "product": "CN([C]=O)CC1CC1 + [CH2]Cc1ccccc1", "bond_dissociation_enthalpy_ev": 3.797}
{"substituent": "amino", "molecule": "CN(CN)C(=O)CCc1ccccc1", "product": "CN([C]=O)CN + [CH2]Cc1ccccc1", "bond_dissociation_enthalpy_ev": 3.820}
{"substituent": "acetoxy", "molecule": "CC(=O)OCN(C)C(=O)CCc1ccccc1", "product": "CC(=O)OCN(C)[C]=O + [CH2]Cc1ccccc1", "bond_dissociation_enthalpy_ev": 3.821}
{"substituent": "formyl", "molecule": "CN(CC=O)C(=O)CCc1ccccc1", "product": "CN([C]=O)CC=O + [CH2]Cc1ccccc1", "bond_dissociation_enthalpy_ev": 3.828}
{"substituent": "acetamido", "molecule": "CC(=O)NCN(C)C(=O)CCc1ccccc1", "product": "CC(=O)NCN(C)[C]=O + [CH2]Cc1ccccc1", "bond_dissociation_enthalpy_ev": 3.857}
{"substituent": "carbamoyl", "molecule": "CN(CC(N)=O)C(=O)CCc1ccccc1", "product": "CN([C]=O)CC(N)=O + [CH2]Cc1ccccc1", "bond_dissociation_enthalpy_ev": 3.872}
{"substituent": "methylsulfonyl", "molecule": "CN(CS(C)(=O)=O)C(=O)CCc1ccccc1", "product": "CN([C]=O)CS(C)(=O)=O + [CH2]Cc1ccccc1", "bond_dissociation_enthalpy_ev": 3.903}
{"substituent": "carboxy", "molecule": "CN(CC(=O)O)C(=O)CCc1ccccc1", "product": "CN([C]=O)CC(=O)O + [CH2]Cc1ccccc1", "bond_dissociation_enthalpy_ev": 3.915}